# Tautomeric equilibria, calculated (gas phase, 298.15 K, machine-learned potential, ±0.02 eV)

| tautomer A | tautomer B | ΔH (A to B) (eV) | ΔG (A to B) (eV) |
| --- | --- | --- | --- |
| C=CC(OC(=O)COC)=C(O)OC | C=CC(OC(=O)COC)C(=O)OC | -0.969 | -0.956 |
| C=CC(OC(O)=COC)C(=O)OC | C=CC(OC(=O)COC)C(=O)OC | -1.093 | -1.092 |
| C=CC(OC(O)=COC)=C(O)OC | C=CC(OC(=O)COC)C(=O)OC | -1.874 | -1.887 |